## Dissociation curves, calculated (gas phase, molecules kept rigid in the shapes that they have in contact, zero with the same shapes far apart, machine-learned potential, ±0.4 kJ/mol)

### C[Si](C)(C)CP and OC=O, P···H

| distance (Å) | interaction energy (kJ/mol) |
| --- | --- |
| 1.97 | -11.9 |
| 2.17 | -23.6 |
| 2.37 | -26.2 |
| 2.57 | -24.7 |
| 2.77 | -21.6 |
| 3.07 | -16.5 |
| 3.37 | -12.2 |
| 3.87 | -7.2 |
| 4.37 | -4.3 |
| 5.37 | -1.6 |
| 6.37 | -0.5 |
| 8.37 | -0.1 |

### dimethyl sulfone, CS(C)(=O)=O and urea, NC(N)=O, O···H

| distance (Å) | interaction energy (kJ/mol) |
| --- | --- |
| 1.53 | -25.3 |
| 1.73 | -48.8 |
| 1.93 | -54.1 |
| 2.13 | -51.2 |
| 2.33 | -45.3 |
| 2.63 | -35.7 |
| 2.93 | -27.5 |
| 3.43 | -18.0 |
| 3.93 | -12.1 |
| 4.93 | -6.2 |
| 5.93 | -3.6 |
| 7.93 | -1.6 |

### bromine, BrBr and glyoxal, O=CC=O, Br···O

| distance (Å) | interaction energy (kJ/mol) |
| --- | --- |
| 2.39 | -2.7 |
| 2.59 | -13.1 |
| 2.79 | -15.4 |
| 2.99 | -14.3 |
| 3.19 | -12.1 |
| 3.49 | -8.8 |
| 3.79 | -6.1 |
| 4.29 | -3.4 |
| 4.79 | -1.9 |
| 5.79 | -0.5 |
| 6.79 | -0.2 |
| 8.79 | 0.0 |

### methanol, CO and aniline, Nc1ccccc1, O···H

| distance (Å) | interaction energy (kJ/mol) |
| --- | --- |
| 1.70 | -9.2 |
| 1.90 | -20.4 |
| 2.10 | -22.8 |
| 2.30 | -21.5 |
| 2.50 | -18.9 |
| 2.80 | -14.7 |
| 3.10 | -11.1 |
| 3.60 | -7.0 |
| 4.10 | -4.5 |
| 5.10 | -2.1 |
| 6.10 | -1.1 |
| 8.10 | -0.4 |

### N#C[C@@H]1CCN1 and ammonia, N, N···N

| distance (Å) | interaction energy (kJ/mol) |
| --- | --- |
| 2.72 | -14.4 |
| 2.92 | -22.9 |
| 3.12 | -24.8 |
| 3.32 | -23.7 |
| 3.52 | -21.3 |
| 3.82 | -17.2 |
| 4.12 | -13.4 |
| 4.62 | -8.8 |
| 5.12 | -5.9 |
| 6.12 | -2.7 |
| 7.12 | -1.4 |
| 9.12 | -0.5 |

### C[C@@H](C=O)CCl and chloromethane, CCl, C···Cl

| distance (Å) | interaction energy (kJ/mol) |
| --- | --- |
| 3.20 | -6.9 |
| 3.40 | -13.5 |
| 3.60 | -15.0 |
| 3.80 | -14.2 |
| 4.00 | -12.4 |
| 4.30 | -9.5 |
| 4.60 | -7.0 |
| 5.10 | -4.1 |
| 5.60 | -2.4 |
| 6.60 | -0.9 |
| 7.60 | -0.4 |
| 9.60 | -0.1 |